**Torsional profiles of Cc1ccc(/C=C/[N+](=O)[O-])cc1, calculated (isolated molecules, the rest relaxed at each angle, atoms numbered as in the SMILES, hydrogens last, ±0.1 kcal/mol)**

{"c6_c7_n8_o9_angle_degrees": 0, "relative_energy_kcal_per_mol": 0.0}
{"c6_c7_n8_o9_angle_degrees": 60, "relative_energy_kcal_per_mol": 4.2}
{"c6_c7_n8_o9_angle_degrees": 120, "relative_energy_kcal_per_mol": 4.2}
{"c6_c7_n8_o9_angle_degrees": 180, "relative_energy_kcal_per_mol": 0.0}
{"c6_c7_n8_o9_angle_degrees": 240, "relative_energy_kcal_per_mol": 4.2}
{"c6_c7_n8_o9_angle_degrees": 300, "relative_energy_kcal_per_mol": 4.2}